## Bond dissociation enthalpy by substituent (computed, isolated molecules, 298.15 K, ±0.5 kcal/mol)

substituent: molecule, product, bond dissociation enthalpy (kcal/mol)
vinyl: C=CCCCCCCl, C=C[CH]CCCCCl + [H], 85.0
dimethylamino: CN(C)CCCCCCl, CN(C)[CH]CCCCCl + [H], 92.1
mercapto: SCCCCCCl, S[CH]CCCCCl + [H], 93.8
acetamido: CC(=O)NCCCCCCl, CC(=O)N[CH]CCCCCl + [H], 94.4
carbamoyl: NC(=O)CCCCCCl, NC(=O)[CH]CCCCCl + [H], 94.5
methoxy: COCCCCCCl, CO[CH]CCCCCl + [H], 95.0
nitro: O=[N+]([O-])CCCCCCl, O=[N+]([O-])[CH]CCCCCl + [H], 96.2
cyclopropyl: ClCCCCCC1CC1, ClCCCC[CH]C1CC1 + [H], 97.0
bromo: ClCCCCCBr, ClCCCC[CH]Br + [H], 98.3
isopropyl: CC(C)CCCCCCl, CC(C)[CH]CCCCCl + [H], 99.2
tert-butyl: CC(C)(C)CCCCCCl, CC(C)(C)[CH]CCCCCl + [H], 99.7
hydroxymethyl: OCCCCCCCl, OC[CH]CCCCCl + [H], 99.7